**Conformers, computed (isolated molecules, atoms numbered as in the SMILES, hydrogens last, from a machine-learned potential, ±0.4 kJ/mol)**

CC(=O)[C@@H]1CCC[C@H](CO)C1:

| conformer | shape | ΔE (kJ/mol) |
| --- | --- | --- |
| 1 | C1-C2-C4-C5 -166°; C7-C8-C9-O10 176°; C8-C9-O10-H25 179°; C2 on C4 equatorial; C9 on C8 equatorial | 0.0 |
| 2 | C1-C2-C4-C5 -70°; C7-C8-C9-O10 61°; C8-C9-O10-H25 -179°; C2 on C4 equatorial; C9 on C8 equatorial | 0.8 |
| 3 | C1-C2-C4-C5 -89°; C7-C8-C9-O10 174°; C8-C9-O10-H25 177°; C2 on C4 equatorial; C9 on C8 equatorial | 0.8 |
| 4 | C1-C2-C4-C5 -73°; C7-C8-C9-O10 174°; C8-C9-O10-H25 69°; C2 on C4 equatorial; C9 on C8 equatorial | 1.0 |
| 5 | C1-C2-C4-C5 -171°; C7-C8-C9-O10 177°; C8-C9-O10-H25 -70°; C2 on C4 equatorial; C9 on C8 equatorial | 1.2 |

CC(=O)[C@@H]1CCC[C@H](Cl)C1:

| conformer | shape | ΔE (kJ/mol) |
| --- | --- | --- |
| 1 | C1-C2-C4-C5 -85°; C2 on C4 equatorial; Cl9 on C8 equatorial | 0.0 |
| 2 | C1-C2-C4-C5 -164°; C2 on C4 equatorial; Cl9 on C8 equatorial | 0.3 |
| 3 | C1-C2-C4-C5 82°; C2 on C4 equatorial; Cl9 on C8 equatorial | 2.8 |
| 4 | C1-C2-C4-C5 179°; C2 on C4 axial; Cl9 on C8 axial | 4.5 |
| 5 | C1-C2-C4-C5 -9°; C2 on C4 axial; Cl9 on C8 axial | 13.3 |

CC(=O)[C@@H]1CCC[C@@H](P(=O)(O)O)C1:

| conformer | shape | ΔE (kJ/mol) |
| --- | --- | --- |
| 1 | C1-C2-C4-C5 -53°; C7-C8-P9-O10 61°; C8-P9-O11-H25 143°; C8-P9-O12-H26 -140°; C2 on C4 axial; P9 on C8 equatorial | 0.0 |
| 2 | C1-C2-C4-C5 174°; C7-C8-P9-O10 -179°; C8-P9-O11-H25 150°; C8-P9-O12-H26 -131°; C2 on C4 axial; P9 on C8 equatorial | 0.1 |
| 3 | C1-C2-C4-C5 173°; C7-C8-P9-O10 63°; C8-P9-O11-H25 131°; C8-P9-O12-H26 -151°; C2 on C4 axial; P9 on C8 equatorial | 0.2 |
| 4 | C1-C2-C4-C5 -152°; C7-C8-P9-O10 65°; C8-P9-O11-H25 134°; C8-P9-O12-H26 -154°; C2 on C4 equatorial; P9 on C8 axial | 1.1 |
| 5 | C1-C2-C4-C5 79°; C7-C8-P9-O10 59°; C8-P9-O11-H25 143°; C8-P9-O12-H26 -142°; C2 on C4 equatorial; P9 on C8 axial | 7.9 |

CC(=O)[C@@H]1CCC[C@H](S)C1:

| conformer | shape | ΔE (kJ/mol) |
| --- | --- | --- |
| 1 | C1-C2-C4-C5 -153°; C7-C8-S9-H22 -62°; C2 on C4 equatorial; S9 on C8 equatorial | 0.0 |
| 2 | C1-C2-C4-C5 -87°; C7-C8-S9-H22 -66°; C2 on C4 equatorial; S9 on C8 equatorial | 0.3 |
| 3 | C1-C2-C4-C5 -84°; C7-C8-S9-H22 58°; C2 on C4 equatorial; S9 on C8 equatorial | 1.9 |
| 4 | C1-C2-C4-C5 -170°; C7-C8-S9-H22 58°; C2 on C4 equatorial; S9 on C8 equatorial | 2.4 |
| 5 | C1-C2-C4-C5 81°; C7-C8-S9-H22 -62°; C2 on C4 equatorial; S9 on C8 equatorial | 3.9 |